Tautomers (calculated, isolated molecules, 298.15 K, machine-learned potential, ±0.02 eV)

tautomer A: tautomer B | ΔH (A to B) (eV) | ΔG (A to B) (eV)
C=C(O)OC1N=C(O)C1CC: CCC1C(=O)NC1OC(C)=O | -1.838 | -1.880
C=C(O)OC1NC(=O)C1CC: CCC1C(=O)NC1OC(C)=O | -1.186 | -1.213
CCC1=C(O)NC1OC(C)=O: CCC1C(=O)NC1OC(C)=O | -1.399 | -1.380
C=C(O)OC1NC(O)=C1CC: CCC1C(=O)NC1OC(C)=O | -2.504 | -2.529